# Enthalpies of isomers (calculated, gas phase, 298.15 K)

## C7H11FO (±0.8 kJ/mol)

isomer: enthalpy above the lowest of these (kJ/mol)
F[C@H]1C[C@@H](C2CC2)CO1: 2.2
F[C@H]1C[C@H](C2CC2)CO1: 0.0

## C11H17N3O2 (±3 kJ/mol)

COC[C@H](N)C(=O)NCc1ccc(N)cc1: 46.5
Nc1ccc(CNC(=O)[C@H](N)CCO)cc1: 0.0
c1[nH]c(O[C@H]2CCNCO2)c2c1CNCC2: 160.7
c1ncc(OC[C@H]2OCC[C@H]3NCC[C@H]32)[nH]1: 156.2
COc1ccc([C@H](N)C(=O)NCCN)cc1: 56.8
CN(C)[C@H](CN)Cc1ccc([N+](=O)[O-])cc1: 357.8

## C19H18N4 (±4 kJ/mol)

C#Cc1ncc2cc(N(C)[C@H]3[C@H](C)[C@]3(C)C#N)cc(C=C)c2n1: 241.2
C#Cc1ccn(Cc2ncccc2Cc2ccccc2)c1NN: 199.0
c1cnc2c(c1)CCC[C@H](/N=N/c1ccc3cnccc3c1)C2: 9.5
C[C@H](c1cc[nH]n1)[C@H](C)c1cccc2c1ccc1nnccc12: 0.0

## C6H11NO2 (±0.8 kJ/mol)

C=C(CO/C=C\N)OC: 0.0
C=C(CO/C=C/N)OC: 15.4